Proton affinities (computed, gas phase, 298.15 K, machine-learned potential, ±0.5 kcal/mol)

CSCC(C)CC1CC1:

| ion formed | atom | proton affinity (kcal/mol) |
| --- | --- | --- |
| C[SH+]CC(C)CC1CC1 | S | 206.0 |

C1CC2CC2SCN1:

| ion formed | atom | proton affinity (kcal/mol) |
| --- | --- | --- |
| C1CC2CC2SC[NH2+]1 | N | 226.0 |

CC(=O)OC1CO1:

| ion formed | atom | proton affinity (kcal/mol) |
| --- | --- | --- |
| CC(=[OH+])OC1CO1 | O | 196.2 |

OCC=NCCl:

| ion formed | atom | proton affinity (kcal/mol) |
| --- | --- | --- |
| OCC=[NH+]CCl | N | 216.3 |

CS(=O)(=O)C(F)CCF:

| ion formed | atom | proton affinity (kcal/mol) |
| --- | --- | --- |
| CS(=O)(=[OH+])C(F)CCF | O | 193.9 |

C=NCC(=O)OC:

| ion formed | atom | proton affinity (kcal/mol) |
| --- | --- | --- |
| C=[NH+]CC(=O)OC | N | 218.9 |
| C=NCC(=[OH+])OC | O | 208.3 |

CN(C)C(C)(N)C#N:

| ion formed | atom | proton affinity (kcal/mol) |
| --- | --- | --- |
| C[NH+](C)C(C)(N)C#N | N | 220.9 |
| CN(C)C(C)([NH3+])C#N | N | 208.9 |
| CN(C)C(C)(N)C#[NH+] | N | 194.8 |

CSC1CC(S)CO1:

| ion formed | atom | proton affinity (kcal/mol) |
| --- | --- | --- |
| C[SH+]C1CC(S)CO1 | S | 205.8 |
| CSC1CC(S)C[OH+]1 | O | 195.5 |
| CSC1CC([SH2+])CO1 | S | 191.6 |

Nc1cc(O)no1:

| ion formed | atom | proton affinity (kcal/mol) |
| --- | --- | --- |
| Nc1cc(O)[nH+]o1 | N | 215.0 |
| Nc1cc([OH2+])no1 | O | 168.2 |

CC12CCOCCC1C2:

| ion formed | atom | proton affinity (kcal/mol) |
| --- | --- | --- |
| CC12CC[OH+]CCC1C2 | O | 200.2 |